Distorted molecules: computed positions (Å), relaxed positions (Å), forces (eV/Å, ±0.009) and work on the way back, half of force times distance (eV); atoms in the order of the SMILES, hydrogens last

NCCOCc1ccc(C(F)(F)F)cc1:

atom	x (Å)	y (Å)	z (Å)	x0 (Å)	y0 (Å)	z0 (Å)	Fx (eV/Å)	Fy (eV/Å)	Fz (eV/Å)	work (eV)
N1	1.317	-0.117	3.399	1.282	-0.125	3.434	-0.388	0.014	1.366	0.031
C2	-0.144	-0.014	3.676	-0.154	-0.028	3.673	-0.048	0.243	-1.191	0.000
C3	-0.910	-0.087	2.323	-0.886	-0.092	2.357	-0.252	0.609	2.337	0.035
O4	-0.576	-1.303	1.786	-0.598	-1.355	1.776	-0.828	-1.597	-2.385	0.063
C5	-1.218	-1.515	0.457	-1.198	-1.530	0.516	2.025	-1.023	1.477	0.071
C6	-0.590	-0.696	-0.635	-0.581	-0.695	-0.582	1.895	-0.345	2.222	0.067
C7	-1.297	-0.361	-1.720	-1.329	-0.386	-1.717	-3.117	-0.582	-1.305	0.055
C8	-0.765	0.355	-2.769	-0.767	0.335	-2.760	0.483	0.154	-0.491	-0.004
C9	0.547	0.765	-2.682	0.553	0.764	-2.665	0.053	-0.212	0.743	0.007
C10	1.134	1.537	-3.814	1.153	1.519	-3.812	0.878	-1.046	0.337	0.018
F11	0.318	2.475	-4.247	0.319	2.458	-4.278	-0.114	0.505	-0.346	0.001
F12	1.402	0.709	-4.861	1.431	0.710	-4.845	-0.060	0.587	0.311	0.002
F13	2.301	2.097	-3.442	2.293	2.130	-3.478	-0.335	0.126	-0.498	0.012
C14	1.299	0.451	-1.523	1.305	0.473	-1.534	1.816	1.556	-1.747	0.032
C15	0.766	-0.280	-0.521	0.738	-0.258	-0.497	-0.616	-0.660	1.817	0.023
H16	1.787	-0.020	4.324	1.791	-0.025	4.302	-0.270	-0.174	-1.121	0.012
H17	1.508	-1.062	3.075	1.495	-1.045	3.072	-0.018	0.162	0.097	0.001
H18	-0.336	0.949	4.147	-0.367	0.934	4.138	0.014	0.032	-0.062	0.000
H19	-0.543	-0.788	4.332	-0.546	-0.813	4.329	0.103	-0.181	0.050	0.002
H20	-0.571	0.707	1.700	-0.543	0.714	1.703	0.207	0.892	-0.586	0.005
H21	-2.009	0.025	2.508	-1.967	0.007	2.508	0.618	-0.154	-0.170	0.014
H22	-1.066	-2.605	0.269	-1.080	-2.586	0.275	-0.144	0.857	0.098	0.009
H23	-2.258	-1.319	0.549	-2.273	-1.318	0.571	-1.014	0.219	0.056	0.008
H24	-2.368	-0.712	-1.786	-2.360	-0.709	-1.784	1.225	0.493	0.036	0.006
H25	-1.342	0.552	-3.655	-1.352	0.575	-3.637	-0.160	0.143	-0.083	0.002
H26	2.348	0.853	-1.481	2.325	0.820	-1.460	-1.245	-0.601	0.123	0.026
H27	1.342	-0.449	0.425	1.312	-0.472	0.394	-0.710	-0.015	-1.088	0.028

Sum of the work: 0.527 eV. Energy above the relaxed shape: 0.531 eV

CN(/C=C\CF)CCF:

atom	x (Å)	y (Å)	z (Å)	x0 (Å)	y0 (Å)	z0 (Å)	Fx (eV/Å)	Fy (eV/Å)	Fz (eV/Å)	work (eV)
C1	-1.224	-0.379	0.795	-1.182	-0.358	0.815	-0.575	2.399	6.353	0.077
N2	-0.590	-0.344	-0.338	-0.438	-0.365	-0.428	8.841	-1.288	-5.696	0.942
C3	0.887	-0.636	-0.327	0.906	-0.617	-0.480	-2.180	0.594	-4.978	0.366
C4	1.892	-0.746	0.533	1.809	-0.872	0.492	-3.266	-1.172	2.940	0.149
C5	1.590	-0.897	2.065	1.616	-0.842	1.963	3.988	2.362	-1.710	0.204
F6	1.290	-2.118	2.528	1.112	-2.065	2.450	-1.379	-1.300	-0.114	0.093
C7	-1.042	0.363	-1.514	-1.031	0.308	-1.561	1.474	-0.762	-1.002	0.053
C8	-0.734	1.849	-1.624	-0.861	1.810	-1.556	-7.008	-2.806	2.886	0.598
F9	-1.624	2.265	-0.491	-1.576	2.361	-0.500	1.387	0.860	-1.100	0.080
H10	-1.075	0.626	1.375	-1.074	0.574	1.372	-0.832	-1.482	-0.352	0.039
H11	-2.196	-0.534	0.531	-2.238	-0.487	0.581	-3.249	-0.135	0.248	0.071
H12	-0.901	-1.176	1.470	-0.858	-1.192	1.433	-0.002	-0.075	-0.274	0.006
H13	1.314	-0.851	-1.432	1.273	-0.653	-1.500	-1.612	0.851	2.149	0.044
H14	2.695	-1.195	0.045	2.787	-1.167	0.140	1.783	-0.456	0.057	0.078
H15	2.605	-0.740	2.467	2.567	-0.687	2.468	-0.523	0.612	0.493	0.026
H16	0.933	-0.077	2.340	0.920	-0.074	2.286	-0.335	-0.558	0.443	-0.011
H17	-2.082	0.122	-1.565	-2.096	0.070	-1.594	-0.854	0.534	-0.354	-0.003
H18	-0.565	-0.041	-2.425	-0.576	-0.077	-2.477	-0.091	-0.566	0.417	0.000
H19	-1.237	2.211	-2.474	-1.244	2.246	-2.479	0.224	0.922	-1.138	0.018
H20	0.199	2.049	-1.378	0.185	2.085	-1.423	4.207	1.468	0.734	-0.020

Sum of the work: 2.810 eV. Energy above the relaxed shape: 2.834 eV